Calculated positions (pm), displacements from the relaxed shape (pm), forces (nN, ±0.014) and work on the way back, half of force times distance (zJ), distorted molecules. Atoms in the order of the SMILES, hydrogens last

C[Si](C)(C)c1ncccc1C(N)=O

27
positions, displacements, forces, work
C -176.8 43.1 168.7 0.0 -3.3 1.9 2.392 4.375 -1.113 8
Si -150.5 -22.7 1.4 -4.4 6.2 2.9 2.810 -1.801 -2.262 15
C -208.2 -202.7 2.3 4.0 0.6 1.7 -4.535 0.465 -3.249 12
C -233.8 75.4 -134.7 -5.1 7.7 3.0 1.798 -8.654 -2.767 42
C 49.0 -51.2 -42.6 8.2 -5.3 -5.2 -10.315 14.810 7.531 101
N 62.9 -157.1 -93.6 -10.0 7.3 -0.3 9.018 -17.608 -9.005 108
C 200.9 -194.9 -128.4 0.3 -4.1 -6.8 -2.752 6.330 3.468 25
C 302.1 -96.2 -94.3 -2.9 7.2 0.6 1.893 -10.007 -4.796 40
C 276.0 20.4 -39.1 1.8 1.6 -1.9 -2.773 7.398 3.523 0
C 136.9 48.5 -12.6 -4.2 -0.1 -3.6 7.581 1.199 0.095 16
C 100.5 181.3 40.8 -3.8 -1.1 -5.0 2.043 -0.109 2.567 10
N 186.2 239.0 134.0 -5.0 4.2 -2.9 3.984 -5.696 0.172 22
O 2.7 240.3 7.2 -2.4 -2.2 -1.5 -3.050 1.421 -1.503 -3
H -276.2 25.5 191.0 4.2 -2.2 -4.8 -3.323 -0.492 1.334 10
H -112.4 -3.8 238.6 0.8 -4.0 -4.0 0.799 -0.716 1.288 1
H -157.8 155.6 169.5 2.1 1.8 1.7 -0.461 -2.354 0.206 2
H -160.3 -262.2 77.8 2.1 1.5 1.3 0.313 -0.556 0.326 0
H -325.4 -198.0 24.8 -6.3 4.2 2.0 3.695 -0.441 -0.488 13
H -199.9 -251.9 -103.7 -2.8 0.4 -8.2 0.041 1.335 3.361 14
H -211.3 19.4 -236.5 -0.8 -0.9 -2.2 -0.477 1.748 3.066 4
H -336.5 69.1 -124.2 0.1 -1.7 -2.2 -3.560 0.210 0.419 1
H -200.2 168.4 -141.5 -9.6 -1.1 -0.4 2.123 6.371 -0.397 14
H 220.0 -291.5 -170.3 0.0 -4.7 -2.4 -0.002 -0.220 -0.284 -1
H 405.5 -129.0 -121.3 -1.2 0.8 -1.5 -1.295 0.888 0.609 -1
H 356.5 98.7 -14.0 4.8 7.2 3.2 -2.067 -2.261 -0.863 14
H 158.2 316.5 185.1 -5.5 -4.2 3.8 -1.470 2.413 0.932 -1
H 254.0 176.8 188.2 -2.2 1.3 3.4 -2.413 1.950 -2.170 0

Sum of the work: 467 zJ. Energy above the relaxed shape: 465 zJ

CC(C)(C)C(=S)CC(F)(F)F

22
positions, displacements, forces, work
C -39.7 30.8 -217.7 9.1 5.3 5.2 -17.087 -3.586 4.440 76
C -56.2 20.0 -61.2 -8.9 -7.0 9.4 15.625 6.585 -6.628 124
C 7.4 161.2 -27.8 -13.0 4.8 -4.1 13.000 -10.093 8.373 126
C -181.8 23.1 -19.7 10.8 -1.0 0.4 -13.896 1.996 7.608 75
C 24.7 -94.8 -11.0 1.2 0.0 1.6 0.751 -1.174 -0.035 0
S 61.6 -224.3 -101.6 -12.1 -3.2 -0.6 0.354 0.039 0.034 2
C 49.1 -96.8 135.7 9.3 1.5 -2.8 -3.179 -5.182 3.275 23
C 182.6 -89.1 198.2 -0.4 -3.4 12.2 4.412 1.588 -13.082 83
F 264.1 -185.0 157.8 5.3 4.9 4.7 0.251 -2.726 -0.859 8
F 196.9 -82.8 318.3 11.8 -7.2 -1.4 -0.806 2.202 9.271 19
F 249.8 23.0 128.6 7.0 -0.9 -8.9 -2.051 -0.960 2.868 20
H -106.1 -61.8 -246.2 -7.9 1.7 15.2 2.577 2.234 -0.794 14
H 45.4 31.7 -258.9 -6.9 4.3 4.3 10.536 -0.324 -4.076 46
H -103.8 114.6 -254.6 -1.4 1.2 4.1 1.109 -0.533 0.703 0
H 24.9 175.8 83.6 5.6 8.1 -1.1 -1.457 0.067 -1.621 3
H 129.8 163.2 -53.8 5.9 2.5 3.4 -5.159 -0.235 0.077 15
H -32.9 236.7 -68.1 0.2 -4.5 -1.9 -5.508 8.595 -4.986 15
H -199.7 27.2 98.9 -0.7 -1.2 10.3 1.102 -0.343 -3.760 20
H -228.9 -65.0 -52.9 14.4 1.0 1.4 -2.243 -1.677 -0.558 17
H -239.8 114.3 -52.6 5.9 3.7 7.3 0.944 -1.697 0.028 0
H -2.6 -193.0 180.2 -5.7 0.4 3.6 2.080 2.028 -1.581 8
H -13.2 -28.9 183.1 1.8 -10.8 -4.1 -1.357 3.196 1.300 21

Sum of the work: 715 zJ. Energy above the relaxed shape: 676 zJ